Electron affinities of radicals (calculated, isolated molecules, 298.15 K, machine-learned potential, ±0.5 kcal/mol)

radical,anion,electron affinity (kcal/mol)
C=CCC=Cc1cccc([O])c1,C=CCC=Cc1cccc([O-])c1,55.0
C=CCC=Cc1cccc([S])c1,C=CCC=Cc1cccc([S-])c1,56.4